## Enthalpies of homolysis (computed, gas phase, 298.15 K, machine-learned potential, ±2 kJ/mol)

### FC(F)C1CCC1Cc1ccccc1Br

| bond | radicals formed | enthalpy of homolysis (kJ/mol) |
| --- | --- | --- |
| C-F | [F] (fluorine atom) + F[CH]C1CCC1Cc1ccccc1Br | 503.5 |
| C-H | FC(F)C1CCC1Cc1ccc[c]c1Br + [H] (hydrogen atom) | 475.9 |
| C-H | FC(F)C1CCC1Cc1c[c]ccc1Br + [H] (hydrogen atom) | 473.9 |
| C-H | FC(F)C1CCC1Cc1cc[c]cc1Br + [H] (hydrogen atom) | 473.5 |
| C-H | FC(F)C1CCC1Cc1[c]cccc1Br + [H] (hydrogen atom) | 470.0 |
| C-C | [CH2]C1CCC1C(F)F + Brc1[c]cccc1 | 441.2 |
| C-H | FC(F)C1[CH]CC1Cc1ccccc1Br + [H] (hydrogen atom) | 423.7 |
| C-H | FC(F)[C]1CCC1Cc1ccccc1Br + [H] (hydrogen atom) | 423.6 |
| C-H | F[C](F)C1CCC1Cc1ccccc1Br + [H] (hydrogen atom) | 423.3 |
| C-H | FC(F)C1C[CH]C1Cc1ccccc1Br + [H] (hydrogen atom) | 421.6 |
| C-H | FC(F)C1CC[C]1Cc1ccccc1Br + [H] (hydrogen atom) | 414.0 |
| C-C | F[CH]F + Brc1ccccc1CC1[CH]CC1 | 409.7 |
| C-H | FC(F)C1CCC1[CH]c1ccccc1Br + [H] (hydrogen atom) | 372.9 |
| C-Br | FC(F)C1CCC1Cc1[c]cccc1 + [Br] (bromine atom) | 344.6 |
| C-C | FC(F)C1[CH]CC1 + [CH2]c1ccccc1Br | 337.6 |

### FC(F)C1CCC2(C(F)F)SCCC12

| bond | radicals formed | enthalpy of homolysis (kJ/mol) |
| --- | --- | --- |
| C-F | [F] (fluorine atom) + F[CH]C1CCC2(C(F)F)SCCC12 | 507.6 |
| C-F | F[CH]C12CCC(C(F)F)C1CCS2 + [F] (fluorine atom) | 502.7 |
| C-H | F[C](F)C1CCC2(C(F)F)SCCC12 + [H] (hydrogen atom) | 424.7 |
| C-H | F[C](F)C12CCC(C(F)F)C1CCS2 + [H] (hydrogen atom) | 421.1 |
| C-H | FC(F)C1CCC2(C(F)F)SC[CH]C12 + [H] (hydrogen atom) | 415.5 |
| C-H | FC(F)C1[CH]CC2(C(F)F)SCCC12 + [H] (hydrogen atom) | 412.2 |
| C-H | FC(F)C1CCC2(C(F)F)SCC[C]12 + [H] (hydrogen atom) | 409.6 |
| C-H | FC(F)[C]1CCC2(C(F)F)SCCC12 + [H] (hydrogen atom) | 407.2 |
| C-H | FC(F)C1C[CH]C2(C(F)F)SCCC12 + [H] (hydrogen atom) | 406.7 |
| C-C | F[CH]F + FC(F)C12CC[CH]C1CCS2 | 386.8 |
| C-H | FC(F)C1CCC2(C(F)F)S[CH]CC12 + [H] (hydrogen atom) | 385.2 |
| C-C | FC(F)C1CC[C]2SCCC21 + F[CH]F | 366.5 |